Tautomers, computed (gas phase, 298.15 K, machine-learned potential, ±0.4 kcal/mol):

tautomer A	tautomer B	ΔH (A to B) (kcal/mol)	ΔG (A to B) (kcal/mol)	B at equilibrium (%)
COCC(=O)ONC=O	COCC(=O)ON=CO	1.7	2.1	3
COC=C(O)ONC=O	COCC(=O)ON=CO	-21.2	-21.0	>99
COC=C(O)ON=CO	COCC(=O)ON=CO	-23.1	-22.4	>99
C=C(O)ON=CSC	CSC=NOC(C)=O	-22.6	-23.1	>99
OC(=CCF)ONC=S	O=C(CCF)ON=CS	-24.8	-25.8	>99
O=C(CCF)ONC=S	O=C(CCF)ON=CS	-4.2	-4.4	>99
OC(=CCF)ON=CS	O=C(CCF)ON=CS	-20.5	-20.1	>99
C#CC=C(O)OO	C#CCC(=O)OO	-18.9	-18.6	>99
CC(C)(C)C=C(O)OO	CC(C)(C)CC(=O)OO	-28.4	-27.6	>99
CC(C)C=C(O)OO	CC(C)CC(=O)OO	-27.4	-26.6	>99
COC(=O)C=C(O)OO	COC(=O)CC(=O)OO	-12.4	-12.7	>99
COC(O)=CC(=O)OO	COC(=O)CC(=O)OO	-8.7	-9.8	>99